Calculated torsional profiles (isolated molecules, the rest relaxed at each angle, atoms numbered as in the SMILES, hydrogens last, ±0.4 kJ/mol)

COCC=C=O:

C1-O2-C3-C4 angle (degrees)  relative energy (kJ/mol)
-165                         4.4
-150                         7.8
-135                         11.7
-120                         12.8
-105                         8.9
-90                          3.4
-75                          0.0
-60                          1.0
-45                          5.9
-30                          12.9
-15                          19.1
0                            21.5
15                           19.1
30                           12.9
45                           5.9
60                           1.0
75                           0.0
90                           3.4
105                          8.9
120                          12.8
135                          11.7
150                          7.8
165                          4.4
180                          3.5

N/N=C/CCl:

N2-C3-C4-Cl5 angle (degrees)  relative energy (kJ/mol)
-165                          8.3
-150                          4.6
-135                          1.4
-120                          0.0
-105                          1.0
-90                           4.3
-75                           9.4
-60                           14.0
-45                           16.1
-30                           15.6
-15                           14.4
0                             14.1
15                            14.4
30                            15.6
45                            16.1
60                            14.0
75                            9.4
90                            4.3
105                           1.0
120                           0.0
135                           1.4
150                           4.6
165                           8.3
180                           10.2

CP(C)c1ccn[nH]1:

C1-P2-C4-C5 angle (degrees)  relative energy (kJ/mol)
-165                         5.2
-150                         4.5
-135                         4.2
-120                         4.3
-105                         3.6
-90                          2.1
-75                          0.9
-60                          0.1
-45                          0.0
-30                          0.6
-15                          1.8
0                            3.2
15                           1.8
30                           0.6
45                           0.0
60                           0.1
75                           0.9
90                           2.1
105                          3.6
120                          4.3
135                          4.2
150                          4.5
165                          5.2
180                          6.3